Calculated forces (kJ/mol/Å, ±0.9) and positions (Å), distorted molecules. Atoms in the order of the SMILES, hydrogens last

# CC(=O)COC(=S)CC(C)(C)C

Energy above the relaxed shape: 180.0 kJ/mol

Forces:
C1 -0.8 -0.1 -2.8
C2 -4.0 -7.8 6.0
O3 1.1 9.1 -4.5
C4 0.3 -0.8 1.3
O5 3.0 1.1 3.0
C6 -3.6 -0.2 -7.6
S7 0.6 -1.6 0.5
C8 -2.2 -20.5 -19.7
C9 141.5 42.1 228.6
C10 55.3 64.7 125.6
C11 -6.0 -23.8 -21.9
C12 -525.0 333.1 -565.4
H13 -0.5 0.5 1.5
H14 0.3 1.2 0.4
H15 0.5 -0.4 -0.6
H16 -0.1 -0.1 -0.9
H17 -0.2 0.1 0.0
H18 -3.4 -4.6 2.2
H19 -0.6 2.3 1.9
H20 -0.2 5.6 -1.3
H21 -3.9 5.1 0.6
H22 13.8 -4.3 19.2
H23 -2.2 -0.2 0.9
H24 6.6 -4.8 -6.4
H25 -0.1 -2.1 -4.3
H26 194.3 -156.2 197.2
H27 190.3 -75.5 -60.6
H28 -55.3 -162.1 106.9

Positions:
C1 -2.252 2.156 -2.856
C2 -1.454 1.135 -2.098
O3 -1.948 0.280 -1.403
C4 0.054 1.226 -2.292
O5 0.762 0.509 -1.299
C6 0.780 1.025 -0.064
S7 0.113 2.457 0.353
C8 1.499 0.112 0.880
C9 0.655 -1.068 1.421
C10 1.533 -1.787 2.444
C11 -0.610 -0.561 2.107
C12 0.482 -2.178 0.524
H13 -1.927 2.207 -3.896
H14 -2.076 3.133 -2.406
H15 -3.308 1.913 -2.804
H16 0.311 0.746 -3.236
H17 0.368 2.269 -2.312
H18 1.840 0.711 1.722
H19 2.370 -0.297 0.360
H20 1.000 -2.641 2.864
H21 2.451 -2.156 1.983
H22 1.806 -1.122 3.265
H23 -1.127 -1.397 2.581
H24 -0.375 0.176 2.877
H25 -1.293 -0.103 1.394
H26 -0.393 -1.581 -0.414
H27 1.168 -2.393 -0.220
H28 -0.224 -2.909 0.737

# CC(=O)NCC(C#N)C#N

Energy above the relaxed shape: 31.6 kJ/mol

Forces:
C1 -174.9 14.8 60.0
C2 -84.2 -21.2 -32.7
O3 128.6 -29.0 -58.2
N4 102.1 166.2 232.9
C5 5.2 -116.9 86.5
C6 -261.5 135.8 16.6
C7 215.5 157.6 -225.0
N8 -162.4 -120.0 167.8
C9 217.7 90.5 107.6
N10 -162.1 -88.6 -83.1
H11 8.1 12.8 -7.6
H12 104.6 -29.5 -72.4
H13 10.4 -29.2 0.6
H14 -1.8 -25.2 -46.4
H15 14.3 8.7 -68.9
H16 -31.3 -24.3 -11.8
H17 71.8 -102.5 -65.8

Positions:
C1 1.793 0.862 1.969
C2 0.541 0.253 1.345
O3 -0.586 0.449 1.815
N4 0.711 -0.542 0.205
C5 -0.413 -1.091 -0.440
C6 -1.199 -0.029 -1.132
C7 -0.396 0.689 -2.090
N8 0.330 1.239 -2.842
C9 -2.405 -0.608 -1.795
N10 -3.283 -1.177 -2.244
H11 1.842 0.465 2.985
H12 2.690 0.655 1.463
H13 1.628 1.944 2.031
H14 1.645 -0.556 -0.152
H15 -1.038 -1.557 0.349
H16 -0.040 -1.823 -1.147
H17 -1.612 0.737 -0.388

# C=C(C)CC(=O)OCCO

Energy above the relaxed shape: 37.9 kJ/mol

Forces:
C1 206.4 152.3 -136.3
C2 -137.4 -198.0 216.9
C3 -89.7 -68.3 -2.4
C4 18.4 -136.3 -135.8
C5 -53.6 -33.2 -26.4
O6 -31.2 -42.4 50.8
O7 14.9 152.1 29.1
C8 -111.9 -269.8 -16.5
C9 1.6 -46.6 213.6
O10 118.6 -16.1 -124.3
H11 21.4 -3.0 27.4
H12 -72.2 6.6 -9.7
H13 43.8 2.7 -77.4
H14 40.6 14.2 8.9
H15 3.8 72.2 18.1
H16 -21.1 19.9 12.1
H17 35.5 122.9 60.6
H18 107.1 76.3 -12.4
H19 -10.4 119.0 -55.0
H20 -28.4 72.9 -55.1
H21 -12.0 -42.0 -67.5
H22 -44.2 44.4 81.3

Positions:
C1 2.103 -0.387 -1.259
C2 1.061 -1.105 -0.981
C3 1.140 -2.170 0.106
C4 -0.310 -0.887 -1.544
C5 -1.175 -0.257 -0.509
O6 -1.903 -0.858 0.230
O7 -1.041 1.056 -0.508
C8 -1.679 1.789 0.598
C9 -0.786 1.698 1.778
O10 0.468 2.267 1.567
H11 2.015 0.361 -2.051
H12 3.108 -0.556 -0.841
H13 0.426 -2.003 0.952
H14 2.127 -2.249 0.526
H15 0.894 -3.181 -0.303
H16 -0.216 -0.273 -2.439
H17 -0.743 -1.889 -1.869
H18 -2.671 1.277 0.792
H19 -1.798 2.776 0.264
H20 -0.675 0.644 2.158
H21 -1.188 2.282 2.639
H22 0.884 1.821 0.795

# CP(C)COC(=O)CC(N)=O

Energy above the relaxed shape: 32.3 kJ/mol

Forces:
C1 6.9 2.0 -0.7
P2 -17.4 -16.9 0.8
C3 -1.8 -0.1 -1.7
C4 -16.2 -59.4 -61.3
O5 135.9 365.6 543.2
C6 -85.4 -231.0 -363.0
O7 11.6 -3.6 -110.8
C8 -9.5 -31.1 -24.7
C9 -8.7 10.4 0.9
N10 2.5 -3.7 -4.0
O11 3.3 -9.9 3.6
H12 -2.1 0.5 -0.6
H13 -0.6 1.0 0.2
H14 -1.2 -0.1 0.2
H15 2.0 0.7 0.0
H16 0.7 -0.7 0.8
H17 -0.2 0.7 1.6
H18 5.2 5.6 4.4
H19 -21.9 -32.3 7.0
H20 0.3 -1.2 0.1
H21 -1.5 -2.0 -0.4
H22 -1.0 -0.4 1.4
H23 -0.7 5.8 2.8

Positions:
C1 2.012 0.526 -0.247
P2 1.525 1.971 0.770
C3 1.434 1.169 2.418
C4 -0.276 2.063 0.380
O5 -0.999 0.753 0.432
C6 -1.219 0.127 -0.602
O7 -0.920 0.513 -1.709
C8 -1.916 -1.176 -0.314
C9 -1.245 -2.407 -0.921
N10 -0.780 -2.257 -2.181
O11 -1.198 -3.450 -0.301
H12 3.059 0.303 -0.040
H13 1.420 -0.362 -0.022
H14 1.914 0.765 -1.304
H15 0.816 0.272 2.402
H16 2.442 0.903 2.732
H17 1.031 1.872 3.145
H18 -0.413 2.440 -0.631
H19 -0.748 2.741 1.087
H20 -2.006 -1.342 0.752
H21 -2.916 -1.107 -0.746
H22 -0.300 -3.033 -2.598
H23 -0.736 -1.342 -2.595